Isomers, calculated (isolated molecules, 298.15 K):

C2H7F3OSi2 (±0.4 kcal/mol):

isomer,relative enthalpy (kcal/mol)
FC(F)(F)[SiH2]OC[SiH3],4.7
FC(F)(F)CO[SiH2][SiH3],0.0

C8H9N3S2 (±0.6 kcal/mol):

isomer,relative enthalpy (kcal/mol)
c1nc(CCCc2cnns2)cs1,15.4
CCc1[nH]ccc1Sc1ncsn1,0.0

C15H22F3N3O2 (±0.3 kcal/mol):

isomer,relative enthalpy (kcal/mol)
C[C@H](c1ccc(C(F)(F)F)nc1)[C@]1(NO)CCN[C@@H](CCO)C1,4.1
C[C@H](c1ccc(C(F)(F)F)nc1)[C@@]1(NO)CCN[C@H](CCO)C1,3.3
C[C@H](c1ccc(C(F)(F)F)nc1)[C@]1(NO)CCN[C@H](CCO)C1,2.0
C[C@H](c1ccc(C(F)(F)F)nc1)[C@@]1(NO)CCN[C@@H](CCO)C1,0.0

C3H6ClNOS (±0.17 kcal/mol):

isomer,relative enthalpy (kcal/mol)
CS/C(CCl)=N\O,1.1
CS/C(CCl)=N/O,0.0

C12H15F2N3O2 (±0.8 kcal/mol):

isomer,relative enthalpy (kcal/mol)
Cc1cocc1OC[C@H](C(F)F)[C@@H](C)n1ccnn1,34.8
CCOCc1c[nH]c(Oc2c[nH]c(C)n2)c1C(F)F,6.6
C[C@]1(OC(=O)c2ccnnc2)CCC[C@@]1(N)C(F)F,0.0

C12H15N (±0.2 kcal/mol):

isomer,relative enthalpy (kcal/mol)
C=C/C=C\c1cccc(N(C)C)c1,2.3
C=C/C=C/c1cccc(N(C)C)c1,0.0

C13H16OS (±0.2 kcal/mol):

isomer,relative enthalpy (kcal/mol)
C=C[C@H](OC/C=C/S)c1ccc(C)cc1,0.0
C=C[C@H](OC/C=C\S)c1ccc(C)cc1,0.0

C7H13NO3 (±0.2 kcal/mol):

isomer,relative enthalpy (kcal/mol)
COC(=O)[C@H]1C[C@@H](CN)CO1,0.8
COC(=O)[C@H]1C[C@H](CN)CO1,0.0